Computed geometry of O=C(/C=C\CC1CC1)CCl, C8H11ClO (isolated molecules, Å, at the energy minimum)

21
O=C(/C=C\CC1CC1)CCl
O 1.4954 0.4757 1.0408
C 0.9466 1.5346 0.8065
C -0.3509 1.6849 0.1190
C -1.2525 0.7115 -0.0800
C -1.1725 -0.7219 0.3382
C -0.9488 -1.6208 -0.8583
C -0.2681 -2.9424 -0.6559
C 0.4520 -1.8214 -1.3585
C 1.6609 2.8226 1.1825
Cl 0.5979 3.9181 2.1010
H -0.5826 2.6852 -0.2232
H -2.1525 0.9903 -0.6192
H -2.1150 -0.9942 0.8199
H -0.3668 -0.8698 1.0523
H -1.7280 -1.5928 -1.6093
H 0.0493 -3.1855 0.3474
H -0.6002 -3.7830 -1.2454
H 1.2374 -1.3185 -0.8146
H 0.6065 -1.9103 -2.4228
H 1.9699 3.3528 0.2837
H 2.5220 2.5850 1.7959

Rotational constants (GHz): 3.103, 0.470, 0.435